Geometry (calculated, gas phase, Å, at the energy minimum):

CC(=O)NC/N=C/CC(=O)O, C6H10N2O3

21
CC(=O)NC/N=C/CC(=O)O C6H10N2O3
H -1.1485 -3.2003 -1.0412
N 1.3789 1.3275 0.2304
H 0.5643 -1.9772 0.3468
C -1.3490 -2.1718 -0.7352
C -2.2868 -1.5755 -1.7817
H 0.7097 2.4355 3.2393
O -1.9119 -0.4486 -2.3815
H 2.1504 -0.5747 0.0728
H 1.0810 3.3676 1.7700
H -1.0331 -0.1796 -2.0240
H -0.5338 2.6884 2.0153
C 1.5985 0.1367 -0.5436
O -3.3247 -2.1230 -2.0368
H 2.1863 0.3963 -1.4197
H 1.2919 2.2072 -0.2445
H -1.9241 -2.2623 0.1884
O 0.8237 0.1428 2.0671
N 0.3301 -0.4300 -0.9869
C -0.0505 -1.5014 -0.4198
C 0.9166 1.2227 1.5127
C 0.5311 2.5196 2.1723

Rotational constants (GHz): 2.225, 0.493, 0.488

C=Cc1cccc(OCSC)c1, C10H12OS

24
C=Cc1cccc(OCSC)c1 C10H12OS
C -0.1614 1.0105 0.3160
H 2.8138 -3.5612 0.5841
H 3.6923 0.9651 0.1412
C 2.1707 -2.7000 0.4831
H 2.4607 3.0979 -0.1314
H 3.7460 -1.3439 0.6506
C 1.9195 -0.2105 0.3979
H -0.0216 3.1181 -0.0169
C 2.6756 -1.4634 0.5271
C 0.5368 2.1997 0.0919
C 0.5192 -0.1876 0.4671
C 2.6121 0.9794 0.1898
C 1.9186 2.1773 0.0331
H -3.6770 -0.7077 -2.6423
H 1.1165 -2.8885 0.3328
S -2.5062 -1.1650 -0.6452
H -0.0134 -1.1109 0.6279
H -3.2652 0.3997 0.9896
O -1.5210 1.1456 0.3866
H -4.4361 0.1334 -1.2786
C -3.4875 -0.1274 -1.7429
H -2.9369 0.7717 -2.0056
C -2.2921 0.0093 0.7031
H -1.8631 -0.5417 1.5411

Rotational constants (GHz): 1.215, 0.531, 0.402

C/N=C/CCF, C4H8FN

14
C/N=C/CCF C4H8FN
H 0.1641 1.3275 -1.6415
C -0.1993 0.2849 0.1722
H -1.4635 0.0338 2.2667
H -0.3947 1.2215 3.0517
H 0.0232 -0.4821 3.0977
N 0.3816 0.4570 1.2834
C 0.2823 -0.7416 -2.0510
C 0.5243 0.4301 -1.1291
H -1.2650 0.0223 0.1163
H 1.5877 0.5541 -0.9353
F 0.7691 -1.9052 -1.4734
C -0.4215 0.2958 2.4795
H 0.7938 -0.6061 -3.0022
H -0.7822 -0.8920 -2.2350

Rotational constants (GHz): 8.446, 1.680, 1.516